**Conformers, calculated (isolated molecules, atoms numbered as in the SMILES, hydrogens last, from a machine-learned potential, ±0.004 eV)**

**CC#C[C@@H]1C[C@H]1COC**

conformer	shape	ΔE (eV)
1	C5-C6-C7-O8 34°; C6-C7-O8-C9 180°	0.000
2	C5-C6-C7-O8 163°; C6-C7-O8-C9 -66°	0.004
3	C5-C6-C7-O8 -83°; C6-C7-O8-C9 -178°	0.007
4	C5-C6-C7-O8 153°; C6-C7-O8-C9 178°	0.009
5	C5-C6-C7-O8 -93°; C6-C7-O8-C9 68°	0.027

**CC(=O)SC[C@@](C)(NC(=O)n1nccn1)[C@@]1(CCO)CO1**

conformer	shape	ΔE (eV)
1	C1-C2-S4-C5 -179°; C2-S4-C5-C6 -105°; S4-C5-C6-C7 52°; C5-C6-N8-C9 54°; C6-N8-C9-O10 -16°; hydrogen bond N8-H···O19 2.14 Å; hydrogen bond O19-H···N15 2.16 Å	0.000
2	C1-C2-S4-C5 -173°; C2-S4-C5-C6 118°; S4-C5-C6-C7 71°; C5-C6-N8-C9 -57°; C6-N8-C9-O10 8°	0.017
3	C1-C2-S4-C5 -174°; C2-S4-C5-C6 -120°; S4-C5-C6-C7 -153°; C5-C6-N8-C9 -52°; C6-N8-C9-O10 5°; hydrogen bond N8-H···O19 2.01 Å; hydrogen bond O19-H···O21 2.23 Å	0.029
4	C1-C2-S4-C5 -179°; C2-S4-C5-C6 98°; S4-C5-C6-C7 -65°; C5-C6-N8-C9 40°; C6-N8-C9-O10 -12°; hydrogen bond N8-H···N15 2.12 Å; hydrogen bond O19-H···O21 2.04 Å	0.029
5	C1-C2-S4-C5 175°; C2-S4-C5-C6 100°; S4-C5-C6-C7 -58°; C5-C6-N8-C9 62°; C6-N8-C9-O10 3°	0.076